Calculated electron affinities of radicals (gas phase, 298.15 K, ±0.6 kcal/mol)

| radical | anion | electron affinity (kcal/mol) |
| --- | --- | --- |
| O=C1OC(S)C[C]1c1ccccc1 | O=C1OC(S)C[C-]1c1ccccc1 | 51.8 |
| O=C1OC([S])CC1c1ccccc1 | O=C1OC([S-])CC1c1ccccc1 | 67.1 |
| O=C1OC([S])CC1[N+](=O)[O-] | O=C1OC([S-])CC1[N+](=O)[O-] | 76.8 |